Relaxed molecules, calculated positions (Å). Atoms in the order of the SMILES, hydrogens last

**CO/C(Cc1ccco1)=N/CC(C)(C)C**

Positions:
C1 2.047 2.426 1.924
O2 2.415 1.086 1.610
C3 1.785 0.549 0.543
C4 2.231 -0.886 0.356
C5 1.183 -1.872 0.736
C6 0.642 -2.944 0.104
C7 -0.321 -3.502 1.007
C8 -0.288 -2.722 2.113
O9 0.624 -1.724 1.969
N10 0.964 1.229 -0.134
C11 0.278 0.630 -1.262
C12 -1.242 0.810 -1.157
C13 -1.592 2.295 -1.152
C14 -1.874 0.136 -2.371
C15 -1.757 0.151 0.119
H16 2.624 2.685 2.805
H17 2.283 3.092 1.097
H18 0.981 2.489 2.128
H19 3.123 -1.033 0.965
H20 2.501 -1.060 -0.684
H21 0.893 -3.290 -0.884
H22 -0.949 -4.360 0.851
H23 -0.822 -2.737 3.045
H24 0.490 -0.437 -1.382
H25 0.619 1.141 -2.168
H26 -2.672 2.430 -1.075
H27 -1.256 2.775 -2.073
H28 -1.117 2.799 -0.313
H29 -2.958 0.255 -2.354
H30 -1.654 -0.933 -2.384
H31 -1.503 0.573 -3.300
H32 -1.507 -0.912 0.141
H33 -1.323 0.619 1.002
H34 -2.843 0.245 0.181

Bonds of each atom but hydrogen, with their lengths:
C1: O2 1.425, H16 1.085, H17 1.088, H18 1.087
O2: C1 1.425, C3 1.350
C3: O2 1.350, C4 1.514, N10 1.263
C4: C3 1.514, C5 1.488, H19 1.090, H20 1.088
C5: C4 1.488, C6 1.357, O9 1.362
C6: C5 1.357, C7 1.433, H21 1.077
C7: C6 1.433, C8 1.354, H22 1.075
C8: C7 1.354, O9 1.360, H23 1.074
O9: C5 1.362, C8 1.360
N10: C3 1.263, C11 1.450
C11: N10 1.450, C12 1.534, H24 1.094, H25 1.095
C12: C11 1.534, C13 1.526, C14 1.526, C15 1.526
C13: C12 1.526, H26 1.091, H27 1.092, H28 1.088
C14: C12 1.526, H29 1.091, H30 1.091, H31 1.092
C15: C12 1.526, H32 1.092, H33 1.090, H34 1.092

Double bond: C3=N10
Aromatic bonds: C5:C6, C5:O9, C6:C7, C7:C8, C8:O9

C3=N10 E: O2 and C11 on opposite sides

**Fc1ccc(BCc2ccc(Cl)cc2)cc1**

Positions:
F1 2.044 4.611 -1.839
C2 1.302 3.513 -1.646
C3 1.864 2.277 -1.925
C4 1.087 1.146 -1.720
C5 -0.234 1.230 -1.249
B6 -1.124 -0.011 -1.021
C7 -0.611 -1.494 -1.090
C8 -0.423 -1.828 0.375
C9 -1.455 -2.399 1.122
C10 -1.303 -2.661 2.477
C11 -0.105 -2.339 3.099
Cl12 0.092 -2.660 4.790
C13 0.935 -1.760 2.386
C14 0.766 -1.502 1.032
C15 -0.749 2.511 -0.989
C16 0.007 3.658 -1.180
H17 2.878 2.222 -2.291
H18 1.516 0.177 -1.940
H19 -2.258 0.169 -0.684
H20 -1.353 -2.166 -1.520
H21 0.329 -1.626 -1.624
H22 -2.388 -2.646 0.634
H23 -2.102 -3.111 3.048
H24 1.859 -1.513 2.887
H25 1.574 -1.043 0.477
H26 -1.765 2.601 -0.628
H27 -0.382 4.646 -0.980

Bonds of each atom but hydrogen, with their lengths:
F1: C2 1.339
C2: F1 1.339, C3 1.386, C16 1.384
C3: C2 1.386, C4 1.387, H17 1.079
C4: C3 1.387, C5 1.405, H18 1.082
C5: C4 1.405, B6 1.544, C15 1.405
B6: C5 1.544, C7 1.571, H19 1.197
C7: B6 1.571, C8 1.514, H20 1.090, H21 1.089
C8: C7 1.514, C9 1.396, C14 1.397
C9: C8 1.396, C10 1.388, H22 1.081
C10: C9 1.388, C11 1.388, H23 1.080
C11: C10 1.388, Cl12 1.732, C13 1.388
Cl12: C11 1.732
C13: C11 1.388, C14 1.389, H24 1.080
C14: C8 1.397, C13 1.389, H25 1.082
C15: C5 1.405, C16 1.387, H26 1.082
C16: C2 1.384, C15 1.387, H27 1.080

Aromatic bonds: C2:C3, C2:C16, C3:C4, C4:C5, C5:C15, C8:C9, C8:C14, C9:C10, C10:C11, C11:C13, C13:C14, C15:C16